## Enthalpies of isomers, calculated (isolated molecules, 298.15 K)

### C5H10NOPS (±0.19 kcal/mol)

isomer	relative enthalpy (kcal/mol)
CP(C)CC(=O)/N=C/S	0.0
CP(C)CC(=O)/N=C\S	0.3

### C16H30NOP (±0.3 kcal/mol)

isomer	relative enthalpy (kcal/mol)
CP(C)[C@@]12CCCCCC[C@H]1CNCC[C@@H](C=O)C2	0.0
CP(C)[C@@]12CCCCCC[C@H]1CNCC[C@H](C=O)C2	2.2
CP(C)[C@@]12CCCCCC[C@@H]1CNCC[C@@H](C=O)C2	2.6
CP(C)[C@@]12CCCCCC[C@@H]1CNCC[C@H](C=O)C2	4.7

### C9H11NO2 (±0.2 kcal/mol)

isomer	relative enthalpy (kcal/mol)
N#CC[C@@H]1CC[C@H]([C@H]2CO2)C1=O	0.0
N#CC[C@@H]1CC[C@@H]([C@H]2CO2)C1=O	0.7
N#CC[C@@H]1CC[C@@H]([C@@H]2CO2)C1=O	0.8
N#CC[C@@H]1CC[C@H]([C@@H]2CO2)C1=O	1.2

### C12H14ClN (±0.6 kcal/mol)

isomer	relative enthalpy (kcal/mol)
Nc1ccc(/C=C/[C@@H]2C[C@@H]2CCl)cc1	0.0
Nc1ccc(/C(=C\CCl)C2CC2)cc1	1.4
NC/C(=C\c1ccc(Cl)cc1)C1CC1	7.7
CN(C)[C@@H]1C=C(c2ccc(Cl)cc2)C1	15.2

### C6H14N2 (±0.18 kcal/mol)

isomer	relative enthalpy (kcal/mol)
NC[C@@H]1CC[C@H]1CN	0.0
NC[C@@H]1CC[C@@H]1CN	2.0

### C4H8N2O2 (±0.4 kcal/mol)

isomer	relative enthalpy (kcal/mol)
CC(=O)NC(=O)CN	0.0
N[C@@H]1C(=O)OC[C@@H]1N	15.0
N#CC[C@@](N)(O)CO	20.5
C/N=C(\CN)C(=O)O	21.4
N#C[C@@H](O)[C@@H](O)CN	29.4
N#CC(N)(CO)CO	31.5
N#CCOCOCN	43.9
O=[N+]([O-])N1CCCC1	92.0

### C14H17NO2S (±0.3 kcal/mol)

isomer	relative enthalpy (kcal/mol)
C#CCN(C)[C@]1(COc2ccsc2)[C@@H]2CCO[C@@H]21	0.0
C#CCN(C)[C@@]1(COc2ccsc2)[C@@H]2CCO[C@@H]21	1.0

### C16H15N (±0.7 kcal/mol)

isomer	relative enthalpy (kcal/mol)
Cc1cccc2cc(Cc3ccccc3)[nH]c12	0.0
CCc1cc(Cc2ccccc2)ccc1C#N	8.8
C(=C\[C@@H]1CNc2ccccc21)/c1ccccc1	21.6
C=C(/C=C/Cc1ccccc1)c1ccncc1	35.5
C=C(C)/C=C/C=C/C=C/c1ccc(C#N)cc1	49.3
N#Cc1ccc(/C=C/C=C/C=C/C2CC2)cc1	63.0